## Conformers, calculated (gas phase, atoms numbered as in the SMILES, hydrogens last, ±0.4 kJ/mol)

### C[C@]1(S(C)(=O)=O)[C@H](Cc2ccnnc2)C[C@@H]1F

| conformer | shape | energy above the lowest (kJ/mol) |
| --- | --- | --- |
| 1 | C1-C2-S3-C4 59°; C2-C7-C8-C9 -176°; C7-C8-C9-C10 -82° | 0.00 |
| 2 | C1-C2-S3-C4 59°; C2-C7-C8-C9 -174°; C7-C8-C9-C10 96° | 1.67 |
| 3 | C1-C2-S3-C4 69°; C2-C7-C8-C9 68°; C7-C8-C9-C10 44° | 2.51 |
| 4 | C1-C2-S3-C4 -42°; C2-C7-C8-C9 69°; C7-C8-C9-C10 55° | 3.48 |
| 5 | C1-C2-S3-C4 69°; C2-C7-C8-C9 88°; C7-C8-C9-C10 -88° | 6.30 |

### C[C@]1(S(C)(=O)=O)[C@@H](Cc2ccnnc2)C[C@H]1F

| conformer | shape | energy above the lowest (kJ/mol) |
| --- | --- | --- |
| 1 | C1-C2-S3-C4 62°; C2-C7-C8-C9 176°; C7-C8-C9-C10 -97° | 0.00 |
| 2 | C1-C2-S3-C4 63°; C2-C7-C8-C9 -180°; C7-C8-C9-C10 87° | 1.32 |
| 3 | C1-C2-S3-C4 63°; C2-C7-C8-C9 -82°; C7-C8-C9-C10 -71° | 2.58 |